Computed heats of reaction (gas phase, 298.15 K, machine-learned potential, ±1.2 kcal/mol)

reaction: type; ΔH (kcal/mol)
CC(C)(C)C1CCCC(COc2ccncn2)C(S(N)(=O)=O)C1 + nitric acid, O[N+](=O)[O-] = CC(C)(C)C1CCCC(COc2ccnc([N+](=O)[O-])n2)C(S(N)(=O)=O)C1 + water, O: nitration of the aromatic ring with nitric acid; -29.4
CC(C)(C)C1CCCC(COc2ccncn2)C(S(N)(=O)=O)C1 + chlorine, ClCl = CC(C)(C)C1CCCC(COc2ccncn2)C(Cl)(S(N)(=O)=O)C1 + hydrogen chloride, Cl: chlorination of a saturated carbon; -29.7